Conformers, calculated (gas phase, atoms numbered as in the SMILES, hydrogens last, ±0.004 eV)

FC(F)c1cccc(CN[C@H]2CC[C@H]3CCCNC[C@H]32)c1:

{"conformer": "1", "shape": "F1-C2-C4-C5 -137°; C7-C8-C9-N10 -142°; C8-C9-N10-C11 75°; C9-N10-C11-C12 73°", "relative_energy_ev": 0.000}
{"conformer": "2", "shape": "F1-C2-C4-C5 -154°; C7-C8-C9-N10 -43°; C8-C9-N10-C11 -67°; C9-N10-C11-C12 -177°", "relative_energy_ev": 0.083}
{"conformer": "3", "shape": "F1-C2-C4-C5 24°; C7-C8-C9-N10 137°; C8-C9-N10-C11 -68°; C9-N10-C11-C12 -177°", "relative_energy_ev": 0.086}
{"conformer": "4", "shape": "F1-C2-C4-C5 30°; C7-C8-C9-N10 -71°; C8-C9-N10-C11 -56°; C9-N10-C11-C12 170°", "relative_energy_ev": 0.095}
{"conformer": "5", "shape": "F1-C2-C4-C5 -161°; C7-C8-C9-N10 -111°; C8-C9-N10-C11 57°; C9-N10-C11-C12 66°", "relative_energy_ev": 0.131}

FC(F)c1cccc(CN[C@H]2CC[C@H]3CCCNC[C@@H]32)c1:

{"conformer": "1", "shape": "F1-C2-C4-C5 -35°; C7-C8-C9-N10 139°; C8-C9-N10-C11 178°; C9-N10-C11-C12 62°", "relative_energy_ev": 0.000}
{"conformer": "2", "shape": "F1-C2-C4-C5 -179°; C7-C8-C9-N10 72°; C8-C9-N10-C11 63°; C9-N10-C11-C12 84°", "relative_energy_ev": 0.014}
{"conformer": "3", "shape": "F1-C2-C4-C5 126°; C7-C8-C9-N10 -51°; C8-C9-N10-C11 178°; C9-N10-C11-C12 65°", "relative_energy_ev": 0.027}
{"conformer": "4", "shape": "F1-C2-C4-C5 -22°; C7-C8-C9-N10 -116°; C8-C9-N10-C11 178°; C9-N10-C11-C12 -180°", "relative_energy_ev": 0.036}
{"conformer": "5", "shape": "F1-C2-C4-C5 -139°; C7-C8-C9-N10 -111°; C8-C9-N10-C11 56°; C9-N10-C11-C12 70°", "relative_energy_ev": 0.037}

FC(F)c1cccc(CN[C@H]2CC[C@@H]3CCCNC[C@@H]32)c1:

{"conformer": "1", "shape": "F1-C2-C4-C5 -120°; C7-C8-C9-N10 -111°; C8-C9-N10-C11 54°; C9-N10-C11-C12 79°", "relative_energy_ev": 0.000}
{"conformer": "2", "shape": "F1-C2-C4-C5 143°; C7-C8-C9-N10 -149°; C8-C9-N10-C11 -180°; C9-N10-C11-C12 82°", "relative_energy_ev": 0.008}
{"conformer": "3", "shape": "F1-C2-C4-C5 -21°; C7-C8-C9-N10 -129°; C8-C9-N10-C11 177°; C9-N10-C11-C12 178°", "relative_energy_ev": 0.034}
{"conformer": "4", "shape": "F1-C2-C4-C5 -77°; C7-C8-C9-N10 -40°; C8-C9-N10-C11 -71°; C9-N10-C11-C12 177°", "relative_energy_ev": 0.066}
{"conformer": "5", "shape": "F1-C2-C4-C5 -32°; C7-C8-C9-N10 -56°; C8-C9-N10-C11 -179°; C9-N10-C11-C12 163°", "relative_energy_ev": 0.097}

FC(F)c1cccc(O[C@H]2CCOC2)c1Cl:

{"conformer": "1", "shape": "F1-C2-C4-C5 -101°; C7-C8-O9-C10 0°; C8-O9-C10-C11 174°", "relative_energy_ev": 0.000}
{"conformer": "2", "shape": "F1-C2-C4-C5 99°; C7-C8-O9-C10 1°; C8-O9-C10-C11 175°", "relative_energy_ev": 0.001}
{"conformer": "3", "shape": "F1-C2-C4-C5 -102°; C7-C8-O9-C10 -1°; C8-O9-C10-C11 77°", "relative_energy_ev": 0.001}
{"conformer": "4", "shape": "F1-C2-C4-C5 -98°; C7-C8-O9-C10 52°; C8-O9-C10-C11 69°", "relative_energy_ev": 0.061}

FC(F)c1cccc2c1CCOCC2:

{"conformer": "1", "shape": "F1-C2-C4-C5 -114°", "relative_energy_ev": 0.000}
{"conformer": "2", "shape": "F1-C2-C4-C5 -117°", "relative_energy_ev": 0.013}

FC(F)c1cccc2n[nH]c(/C=N\[C@H]3CCCN[C@H]4CCC[C@H]34)c12:

{"conformer": "1", "shape": "F1-C2-C4-C5 126°; N10-C11-C12-N13 -47°; C12-N13-C14-C15 112°", "relative_energy_ev": 0.000}
{"conformer": "2", "shape": "F1-C2-C4-C5 125°; N10-C11-C12-N13 -46°; C12-N13-C14-C15 110°", "relative_energy_ev": 0.013}
{"conformer": "3", "shape": "F1-C2-C4-C5 -114°; N10-C11-C12-N13 -55°; C12-N13-C14-C15 118°", "relative_energy_ev": 0.028}
{"conformer": "4", "shape": "F1-C2-C4-C5 -117°; N10-C11-C12-N13 -45°; C12-N13-C14-C15 108°", "relative_energy_ev": 0.031}
{"conformer": "5", "shape": "F1-C2-C4-C5 -117°; N10-C11-C12-N13 -44°; C12-N13-C14-C15 109°", "relative_energy_ev": 0.049}